Calculated bond dissociation enthalpies (isolated molecules, 298.15 K, ±0.5 kcal/mol)

trimethyl phosphate, COP(=O)(OC)OC:

| bond | radicals formed | bond dissociation enthalpy (kcal/mol) |
| --- | --- | --- |
| C-O | methyl radical, [CH3] + COP([O])(=O)OC | 89.9 |
| O-P | methoxy radical, C[O] + CO[P](=O)OC | 112.7 |
| C-H | [CH2]OP(=O)(OC)OC + hydrogen atom, [H] | 99.8 |

COP(=O)(OC)OCN:

| bond | radicals formed | bond dissociation enthalpy (kcal/mol) |
| --- | --- | --- |
| C-O | methyl radical, [CH3] + COP([O])(=O)OCN | 90.7 |
| O-P | methoxy radical, C[O] + CO[P](=O)OCN | 113.7 |
| O-P | CO[P](=O)OC + NC[O] | 113.9 |
| C-O | COP([O])(=O)OC + [CH2]N | 91.6 |
| C-N | [CH2]OP(=O)(OC)OC + amino radical, [NH2] | 93.1 |
| C-H | [CH2]OP(=O)(OC)OCN + hydrogen atom, [H] | 100.1 |
| C-H | COP(=O)(OC)O[CH]N + hydrogen atom, [H] | 98.3 |
| N-H | COP(=O)(OC)OC[NH] + hydrogen atom, [H] | 104.3 |